## Geometry and vibrations (computed, isolated molecules, Å, at the energy minimum)

### COc1ccc(CO[C@H]2CSCCC[C@H]3NCO[C@H]32)cc1, C16H23NO3S

44
COc1ccc(CO[C@H]2CSCCC[C@H]3NCO[C@H]32)cc1
H 0.561 4.391 -6.017
C 1.730 1.492 -3.008
C -0.140 0.422 1.081
H -3.584 -0.919 3.313
C -0.614 1.673 -3.555
H -1.937 1.568 1.216
H 0.698 -1.493 -0.550
H 0.630 -1.423 3.779
S -1.766 0.582 3.404
H -0.901 -1.707 -1.288
C 0.066 3.661 -5.387
H -2.563 -3.032 2.975
H 1.133 0.475 2.767
C 0.891 -0.253 1.982
O -0.905 -0.453 0.269
C -0.589 -2.495 2.390
H 3.573 -1.861 1.321
H 3.251 -0.950 2.826
C -1.873 -2.204 3.161
H 2.744 1.828 -3.171
H -1.915 0.364 -2.471
H -2.769 -0.818 1.753
C 1.437 0.504 -2.082
H -1.657 -2.218 4.232
H -0.653 4.166 -4.740
H 2.231 0.064 -1.493
H 1.625 -3.011 1.602
H 0.429 1.097 0.431
N 1.843 -2.413 2.392
H -0.290 -3.509 2.666
C 2.800 -1.434 1.953
C -0.889 0.676 -2.623
O 2.073 -0.470 1.206
H -0.609 2.189 2.196
O 1.088 3.042 -4.630
H -0.457 2.936 -6.012
C -2.611 -0.916 2.825
C -0.211 -0.978 -0.865
C 0.705 2.081 -3.749
C -1.116 1.280 1.872
H -0.786 -2.496 1.320
C 0.630 -1.628 2.708
H -1.423 2.113 -4.117
C 0.122 0.078 -1.880

Harmonic vibrations (cm^-1): 20, 21, 36, 62, 70, 87, 115, 126, 154, 190, 208, 218, 251, 257, 272, 305, 316, 331, 334, 352, 357, 397, 399, 423, 457, 486, 524, 554, 587, 645, 659, 683, 703, 718, 723, 753, 759, 774, 814, 826, 842, 861, 865, 869, 895, 915, 953, 966, 982, 995, 1004, 1019, 1025, 1032, 1059, 1069, 1079, 1082, 1102, 1126, 1130, 1135, 1144, 1169, 1183, 1194, 1203, 1212, 1233, 1244, 1256, 1270, 1281, 1289, 1292, 1304, 1316, 1323, 1334, 1341, 1352, 1362, 1367, 1391, 1397, 1398, 1406, 1419, 1434, 1454, 1456, 1464, 1480, 1480, 1482, 1491, 1502, 1507, 1518, 1528, 1556, 1630, 1663, 2981, 3003, 3009, 3016, 3023, 3035, 3048, 3056, 3056, 3058, 3066, 3092, 3100, 3114, 3116, 3127, 3135, 3159, 3174, 3183, 3206, 3219, 3489
Zero-point energy: 237.0 kcal/mol
Entropy at 298.15 K (vibrations below 60 cm^-1 counted as 60): 598.7 J/(mol K)
Rotational constants (GHz): 0.536, 0.150, 0.133

### COc1ccc(CO[C@H]2CSCCC[C@@H]3NCO[C@H]32)cc1, C16H23NO3S

44
COc1ccc(CO[C@H]2CSCCC[C@@H]3NCO[C@H]32)cc1
C -3.186 -4.379 3.776
H -2.384 -4.888 3.240
H -2.828 -4.076 4.762
H 2.573 -0.316 -3.450
H -0.596 1.961 2.253
H 0.467 -0.418 -5.044
H -0.064 1.003 -4.168
C 2.344 1.821 -3.194
H 1.534 2.985 0.741
C -0.632 0.093 -1.558
H 0.418 -1.227 3.122
H 0.473 -0.580 0.148
H -2.858 0.718 1.192
O -0.253 1.340 0.382
H -1.525 -0.355 -1.123
C -2.778 -2.276 2.779
C -3.285 -1.185 2.064
C -1.443 -2.289 3.164
C -0.234 1.050 1.776
H -0.936 1.042 -2.000
N 2.523 3.057 -1.086
C -2.462 -0.122 1.749
H 3.486 2.975 -1.390
H 0.721 2.397 -1.892
H -4.326 -1.198 1.774
H 2.038 2.662 -3.820
H -4.030 -5.051 3.888
H 3.321 2.996 0.856
C -0.624 -1.208 2.829
O 2.495 1.209 0.287
C 1.745 2.032 -1.804
O -3.667 -3.269 3.045
C 0.357 0.342 -0.429
H -1.026 -3.122 3.709
C 0.586 0.128 -4.108
C -1.115 -0.116 2.130
H 0.790 0.867 2.110
H 2.279 -0.046 -1.303
C 1.752 0.801 -0.862
C 2.054 0.514 -3.930
H 3.432 1.891 -3.102
S -0.102 -1.015 -2.880
H 2.500 0.614 -4.923
C 2.465 2.640 0.290

Harmonic vibrations (cm^-1): 18, 22, 34, 49, 75, 90, 104, 137, 140, 156, 192, 228, 238, 251, 264, 295, 305, 334, 348, 358, 375, 402, 422, 425, 467, 483, 502, 523, 579, 634, 647, 650, 682, 716, 721, 766, 782, 785, 816, 827, 841, 855, 874, 884, 909, 924, 946, 951, 976, 983, 1017, 1026, 1038, 1040, 1060, 1079, 1082, 1089, 1110, 1128, 1132, 1140, 1149, 1174, 1183, 1187, 1192, 1214, 1215, 1240, 1244, 1258, 1267, 1280, 1292, 1298, 1315, 1327, 1330, 1336, 1344, 1353, 1378, 1386, 1393, 1396, 1406, 1409, 1421, 1454, 1460, 1468, 1480, 1488, 1496, 1498, 1506, 1510, 1518, 1529, 1554, 1631, 1665, 3013, 3022, 3032, 3034, 3040, 3041, 3052, 3058, 3064, 3070, 3077, 3087, 3090, 3092, 3099, 3113, 3133, 3158, 3172, 3179, 3204, 3219, 3501
Zero-point energy: 236.9 kcal/mol
Entropy at 298.15 K (vibrations below 60 cm^-1 counted as 60): 602.0 J/(mol K)
Rotational constants (GHz): 0.529, 0.145, 0.124

### COc1ccc(CO[C@H]2CSCCC[C@@H]3NCO[C@@H]32)cc1, C16H23NO3S

44
COc1ccc(CO[C@H]2CSCCC[C@@H]3NCO[C@@H]32)cc1
S -0.700 -3.769 -0.675
C 1.366 -1.369 1.000
H -2.824 5.676 -0.404
C 1.386 2.035 -1.011
H 0.057 -0.863 -0.653
H -2.218 2.673 -2.248
H 0.834 -2.803 -2.115
C 0.698 3.145 -0.562
C -0.501 1.390 -2.336
H 1.676 -3.453 -0.720
C -1.419 -3.125 1.946
C 0.185 -1.130 1.988
C 0.794 1.139 -1.909
O 2.224 -0.259 1.242
H 1.145 3.845 0.131
O 2.026 -0.845 -1.253
H 0.496 -3.991 1.372
O -1.199 4.504 -0.502
H 2.385 1.830 -0.649
C 0.816 -2.855 -1.025
H -0.861 -5.094 1.278
H 0.496 -1.540 2.956
H -3.195 3.951 -0.621
H 1.979 0.466 3.158
H -0.980 0.701 -3.020
H -1.478 -1.422 0.639
H 1.922 -2.275 1.256
C 1.578 0.634 2.155
C -0.558 -4.062 1.108
C -1.209 -1.644 1.673
C -2.528 4.764 -0.912
N 0.178 0.327 2.143
H 2.444 0.189 -2.911
H -1.894 -1.077 2.306
H 1.772 1.658 1.842
C 1.550 -0.085 -2.351
H -2.468 -3.364 1.762
H -1.229 -3.333 3.003
C 0.980 -1.430 -0.493
H 0.915 -0.693 -3.008
H -0.238 0.742 1.312
C -1.211 2.511 -1.896
C -0.608 3.389 -1.004
H -2.586 4.912 -1.991

Harmonic vibrations (cm^-1): 14, 20, 48, 59, 80, 87, 102, 130, 164, 192, 210, 216, 235, 241, 268, 299, 309, 328, 346, 360, 386, 419, 425, 425, 460, 482, 511, 521, 526, 601, 646, 679, 692, 723, 731, 763, 768, 800, 807, 825, 841, 854, 873, 896, 933, 944, 952, 961, 969, 984, 1012, 1028, 1032, 1045, 1059, 1066, 1081, 1092, 1106, 1125, 1128, 1132, 1144, 1155, 1183, 1192, 1194, 1212, 1214, 1224, 1237, 1249, 1272, 1280, 1292, 1294, 1312, 1320, 1338, 1341, 1349, 1351, 1359, 1385, 1394, 1396, 1399, 1422, 1427, 1453, 1459, 1474, 1476, 1480, 1489, 1501, 1503, 1507, 1517, 1536, 1554, 1630, 1664, 2988, 3010, 3022, 3024, 3024, 3029, 3035, 3045, 3050, 3058, 3075, 3090, 3092, 3094, 3101, 3111, 3118, 3159, 3168, 3185, 3201, 3219, 3461
Zero-point energy: 236.7 kcal/mol
Entropy at 298.15 K (vibrations below 60 cm^-1 counted as 60): 597.6 J/(mol K)
Rotational constants (GHz): 0.448, 0.179, 0.173

### COc1ccc(COc2cc(NO)ccc2C)cc1C(C)(C)C, C19H25NO3

48
COc1ccc(COc2cc(NO)ccc2C)cc1C(C)(C)C
H -1.306 -2.820 -2.003
H -2.041 -1.667 2.090
H 5.547 1.029 -2.021
C 1.935 0.676 3.977
N 3.825 1.426 -1.369
H 1.776 1.644 4.453
C -0.929 1.723 0.121
C -2.804 -0.485 -3.940
H -0.891 0.063 1.439
H 4.269 -0.223 2.895
H -3.970 -1.771 0.486
C 3.387 1.163 -0.046
H 1.557 2.217 -0.415
H -1.619 -3.309 1.613
H -3.733 -2.271 -1.193
C -1.242 2.163 -1.151
C -1.160 0.386 0.445
C 1.695 1.536 1.624
O 0.503 2.024 2.080
C -1.883 -2.000 -0.063
O 4.794 0.477 -1.800
H 3.049 1.319 -2.011
H -1.907 -0.109 -4.435
H 0.975 0.160 3.984
H -3.490 -3.430 0.118
C -2.001 -0.052 -1.746
H -2.022 1.642 -3.070
H -1.143 3.091 1.765
C -1.785 1.281 -2.082
H 2.640 0.105 4.577
H -3.564 0.297 -3.925
C 2.149 1.698 0.325
H -3.182 -1.345 -4.483
H 0.169 3.490 0.655
H -1.149 -3.944 -0.649
C -1.026 -2.905 -0.958
C 2.453 0.839 2.579
H -0.399 -2.040 1.539
C -1.684 -0.535 -0.456
O -2.515 -0.949 -2.636
C 3.673 0.322 2.174
C -0.353 2.665 1.148
H 0.029 -2.645 -0.857
H 5.101 0.045 0.578
C 4.156 0.472 0.873
H -1.062 3.192 -1.436
C -3.363 -2.388 -0.179
C -1.456 -2.256 1.383

Harmonic vibrations (cm^-1): 12, 18, 26, 64, 70, 79, 106, 112, 132, 147, 150, 187, 195, 206, 223, 244, 251, 266, 281, 285, 308, 313, 332, 355, 358, 360, 372, 388, 399, 405, 429, 460, 479, 503, 526, 529, 552, 595, 601, 634, 658, 697, 719, 725, 755, 770, 781, 819, 822, 828, 834, 869, 916, 947, 948, 951, 951, 953, 964, 965, 1018, 1043, 1049, 1058, 1062, 1066, 1074, 1076, 1124, 1146, 1170, 1181, 1191, 1213, 1231, 1237, 1242, 1244, 1270, 1282, 1292, 1304, 1317, 1327, 1333, 1357, 1385, 1395, 1395, 1398, 1418, 1426, 1443, 1454, 1480, 1485, 1486, 1492, 1498, 1500, 1505, 1507, 1508, 1517, 1517, 1518, 1534, 1539, 1549, 1632, 1648, 1658, 1668, 3021, 3024, 3027, 3030, 3034, 3037, 3089, 3093, 3097, 3099, 3099, 3108, 3108, 3126, 3148, 3150, 3153, 3165, 3174, 3202, 3218, 3223, 3232, 3512, 3830
Zero-point energy: 256.3 kcal/mol
Entropy at 298.15 K (vibrations below 60 cm^-1 counted as 60): 661.2 J/(mol K)
Rotational constants (GHz): 0.346, 0.165, 0.150